## Calculated isomers (isolated molecules, 298.15 K, ±1.4 kJ/mol)

### C17H24N6

{"isomer": "c1cnc2ncc(CC[C@@H]3CNCCC[C@@H]4NNC[C@H]34)nc2c1", "relative_enthalpy_kj_per_mol": 13}
{"isomer": "c1cnc2ncc(CC[C@@H]3CNCCC[C@H]4NNC[C@@H]34)nc2c1", "relative_enthalpy_kj_per_mol": 11}
{"isomer": "c1cnc2ncc(CC[C@@H]3CNCCC[C@H]4NNC[C@H]34)nc2c1", "relative_enthalpy_kj_per_mol": 13}
{"isomer": "c1cnc2ncc(CC[C@@H]3CNCCC[C@@H]4NNC[C@@H]34)nc2c1", "relative_enthalpy_kj_per_mol": 0}

### C18H22F2N4

{"isomer": "FC(F)c1cccc2n[nH]c(/C=N/[C@@H]3CCCN[C@H]4CCC[C@H]43)c12", "relative_enthalpy_kj_per_mol": 0}
{"isomer": "FC(F)c1cccc2n[nH]c(/C=N\\[C@@H]3CCCN[C@@H]4CCC[C@H]34)c12", "relative_enthalpy_kj_per_mol": 41}
{"isomer": "FC(F)c1cccc2n[nH]c(/C=N/[C@@H]3CCCN[C@@H]4CCC[C@@H]34)c12", "relative_enthalpy_kj_per_mol": 3}
{"isomer": "FC(F)c1cccc2n[nH]c(/C=N\\[C@@H]3CCCN[C@@H]4CCC[C@@H]34)c12", "relative_enthalpy_kj_per_mol": 37}

### C5H7BrS2

{"isomer": "C=C[C@@H](Br)S/C=C/S", "relative_enthalpy_kj_per_mol": 6}
{"isomer": "C=C[C@@H](Br)S/C=C\\S", "relative_enthalpy_kj_per_mol": 0}

### C17H21ClN2OS

{"isomer": "CC(C)(C)[C@@]1(C)c2conc2C[C@H]1[C@H](S)c1ccc(Cl)nc1", "relative_enthalpy_kj_per_mol": 10}
{"isomer": "CC(C)(C)[C@@]1(C)c2conc2C[C@@H]1[C@@H](S)c1ccc(Cl)nc1", "relative_enthalpy_kj_per_mol": 0}
{"isomer": "CC(C)(C)[C@@]1(C)c2conc2C[C@H]1[C@@H](S)c1ccc(Cl)nc1", "relative_enthalpy_kj_per_mol": 6}
{"isomer": "CC(C)(C)[C@@]1(C)c2conc2C[C@@H]1[C@H](S)c1ccc(Cl)nc1", "relative_enthalpy_kj_per_mol": 2}